Geometry and vibrations, calculated (gas phase, Å, at the energy minimum)

C[C@H](CBr)c1nnn[nH]1, C4H7BrN4

Harmonic vibrations (cm^-1): 27, 99, 145, 186, 217, 241, 288, 422, 466, 612, 648, 673, 736, 752, 895, 930, 1004, 1040, 1074, 1078, 1084, 1108, 1151, 1191, 1250, 1267, 1319, 1344, 1396, 1422, 1450, 1482, 1498, 1503, 1585, 3053, 3055, 3102, 3135, 3149, 3173, 3644
Zero-point energy: 3.341 eV
Entropy at 298.15 K (vibrations below 60 cm^-1 counted as 60): 395.7 J/(mol K)
Rotational constants (GHz): 1.966, 0.711, 0.540

16
C[C@H](CBr)c1nnn[nH]1
N -0.9275 -2.6813 1.1395
H 1.7596 1.3553 -1.1945
C 1.3464 0.4048 -0.8741
C 0.2305 0.6210 0.1394
H -1.5591 1.8259 0.2868
H -0.2224 2.6009 -0.5796
H 0.6777 1.0021 1.0601
Br 2.8640 -0.5766 -0.1381
H 1.0079 -0.1628 -1.7357
C -0.4959 -0.6472 0.4576
N -1.7761 -0.8735 0.2590
N -2.0077 -2.1424 0.6923
N 0.0344 -1.7534 1.0050
C -0.7435 1.6602 -0.4116
H -1.1790 1.3220 -1.3500
H 0.9906 -1.9549 1.2439

C[C@](CC#CB(O)O)(CCCO)[C@H]1COCC[C@H](B(O)O)C1, C14H26B2O6

Harmonic vibrations (cm^-1): 10, 12, 18, 27, 30, 40, 78, 85, 97, 115, 122, 137, 146, 168, 185, 216, 220, 238, 251, 264, 270, 289, 315, 340, 359, 379, 380, 391, 405, 416, 423, 447, 457, 478, 498, 526, 529, 542, 549, 572, 592, 601, 664, 671, 690, 759, 774, 808, 836, 857, 882, 902, 911, 937, 943, 952, 972, 991, 1002, 1023, 1033, 1039, 1040, 1063, 1067, 1075, 1079, 1096, 1102, 1122, 1132, 1155, 1157, 1166, 1209, 1214, 1223, 1229, 1265, 1281, 1289, 1307, 1311, 1332, 1335, 1337, 1348, 1357, 1370, 1373, 1380, 1384, 1390, 1396, 1406, 1412, 1419, 1421, 1427, 1428, 1430, 1474, 1482, 1487, 1495, 1501, 1502, 1507, 1510, 1518, 1524, 2261, 2967, 2980, 2999, 3004, 3013, 3018, 3024, 3027, 3033, 3033, 3036, 3058, 3078, 3078, 3094, 3096, 3102, 3105, 3111, 3113, 3122, 3843, 3856, 3866, 3871, 3892
Zero-point energy: 11.163 eV
Entropy at 298.15 K (vibrations below 60 cm^-1 counted as 60): 695.3 J/(mol K)
Rotational constants (GHz): 0.357, 0.125, 0.122

48
C[C@](CC#CB(O)O)(CCCO)[C@H]1COCC[C@H](B(O)O)C1
H -0.4506 -3.2150 0.8973
C 0.1484 0.1817 1.2843
H 2.8446 -1.2693 -2.4402
B -2.8522 -4.3535 -2.2625
H -2.3404 -5.9924 -3.1361
H 2.7400 2.5063 2.4412
B -0.3768 4.0024 0.4240
H -2.3216 -0.7729 0.7242
H 0.7590 -2.4348 1.9124
H -1.3619 5.6726 0.8043
H 2.4854 0.7330 -3.5898
H -0.9537 -2.1539 2.2177
C 1.8797 2.1681 3.0357
H 1.7735 -1.6378 -0.1956
C 1.8801 -0.9631 -2.8591
H 1.4164 -1.8470 -3.2949
C -0.2093 -2.2974 1.4332
C 1.6222 0.2052 1.7037
H 0.4755 -2.3645 -1.1043
H 2.2435 0.7352 0.9717
H -0.2542 1.4254 -0.4620
H 2.0781 2.4081 4.0792
O 1.8054 0.7586 2.9942
C -0.2000 -1.1024 0.4738
H -0.2357 2.5440 3.1123
C -0.3281 1.4918 0.6217
C 0.4007 2.7818 1.0485
O 2.0666 -0.0570 -3.9359
C -2.0765 -2.1386 -0.8396
H 2.0052 -0.8097 1.7815
H 0.0387 -0.1176 -2.2100
H 0.7635 3.9503 2.8261
H -0.9965 4.7726 -1.2938
O -1.9329 -5.2756 -2.6450
H 1.3837 2.7795 0.5587
H 1.4527 0.5138 -1.3754
H -4.7270 -3.8458 -2.2882
C -2.4001 -3.1247 -1.4682
C 0.6361 2.8995 2.5572
H -1.3944 1.6049 0.8404
C 0.9935 -0.4006 -1.7627
C 0.8020 -1.4249 -0.6494
O -0.5119 4.0266 -0.9388
O -0.8891 4.9664 1.2466
C -1.6293 -0.9613 -0.1008
H -0.3935 0.0865 2.2306
H -1.6985 -0.1029 -0.7680
O -4.1605 -4.5514 -2.6001

C[C@](CC#CB(O)O)(CCCO)[C@@H]1COCC[C@H](B(O)O)C1, C14H26B2O6

Harmonic vibrations (cm^-1): 25, 32, 37, 45, 57, 73, 81, 91, 104, 113, 126, 139, 149, 180, 186, 213, 225, 240, 260, 268, 275, 285, 304, 320, 332, 344, 370, 376, 423, 437, 446, 460, 490, 512, 514, 531, 538, 552, 564, 570, 584, 663, 684, 694, 756, 758, 776, 819, 847, 857, 879, 887, 914, 926, 938, 965, 973, 975, 1017, 1021, 1037, 1053, 1062, 1066, 1073, 1075, 1099, 1110, 1123, 1126, 1135, 1138, 1161, 1187, 1195, 1201, 1233, 1238, 1277, 1284, 1289, 1302, 1310, 1325, 1335, 1346, 1350, 1353, 1360, 1367, 1380, 1381, 1393, 1398, 1410, 1414, 1416, 1420, 1432, 1432, 1459, 1479, 1489, 1493, 1496, 1500, 1506, 1508, 1512, 1520, 1527, 2254, 2993, 3001, 3007, 3009, 3025, 3030, 3033, 3033, 3035, 3040, 3047, 3051, 3068, 3071, 3072, 3078, 3086, 3098, 3101, 3104, 3121, 3737, 3841, 3852, 3868, 3902
Zero-point energy: 11.193 eV
Entropy at 298.15 K (vibrations below 60 cm^-1 counted as 60): 687.7 J/(mol K)
Rotational constants (GHz): 0.278, 0.213, 0.151

48
C[C@](CC#CB(O)O)(CCCO)[C@@H]1COCC[C@H](B(O)O)C1
C 1.5325 -0.9475 -4.0453
H 0.8808 -0.3304 2.1268
O 0.0443 -2.7665 1.0405
H 0.4964 2.6657 3.9826
H -1.5876 -2.4632 -0.1689
C -0.4394 -1.6575 3.1728
H -3.0226 0.3251 -2.2453
H -2.0592 -0.4135 1.4666
H 0.0015 -2.5010 -0.9389
B 2.6421 2.9664 0.4815
C -0.4605 -0.5282 -2.5857
H 1.3988 0.5745 -2.5433
C -0.4794 -0.6028 -0.0308
C 0.3333 2.0810 -0.7380
O 2.8429 2.7866 1.8043
C -2.6068 -0.2193 -1.3952
H -3.1260 0.1181 -0.4984
H -0.7729 -1.5684 -2.7104
H 0.4291 -1.9467 3.7673
H -0.6357 -3.7431 2.6782
C -1.0991 0.0340 -1.3006
H 3.2770 -0.0952 -3.9720
B -0.2694 0.8936 3.4992
H 1.0932 -0.3358 -4.8408
H 0.5809 -0.3366 -0.0348
O -1.2878 0.9078 4.4082
C 1.3528 2.4849 -0.2173
H -1.2774 -1.5587 3.8673
O 3.6320 3.5933 -0.2144
H 3.4103 3.6896 -1.1397
C 1.0580 -0.4536 -2.6908
H 1.2069 -1.9750 -4.2060
O 0.6347 1.9264 3.3875
H -1.7337 2.0196 -0.6894
H -0.9019 0.0127 -3.4297
C -0.5473 -2.1292 -0.0754
C -0.7759 -2.7754 2.1953
O 2.9459 -0.9757 -4.1585
H -2.8279 -1.2754 -1.5431
C -0.9271 1.5804 -1.2805
H -1.3416 1.6850 4.9658
H -1.8255 -2.7117 1.8910
H -1.0630 1.9503 -2.2995
H 2.0986 2.3631 2.2494
H 1.5346 -1.0575 -1.9170
C -1.0532 -0.0297 1.2747
H -1.1593 1.0502 1.1522
C -0.1467 -0.3110 2.4988